Enthalpies of isomers, calculated (isolated molecules, 298.15 K)

C10H10ClNO3S (±0.3 kcal/mol):

isomer: ΔH relative to the lowest isomer listed (kcal/mol)
CS(=O)(=O)CC(=O)/N=C/c1ccc(Cl)cc1: 0.0
CS(=O)(=O)CC(=O)/N=C\c1ccc(Cl)cc1: 3.5

C9H13NO2 (±0.2 kcal/mol):

CC(=O)N[C@@H](C=O)/C=C\C1CC1: 0.0
CC(=O)N[C@@H](C=O)/C=C/C1CC1: 0.5

C4H6O3S (±0.4 kcal/mol):

O=C(O)CCC(=O)S: 0.0
O=C1O[C@@H](O)C[C@@H]1S: 10.3
O=C1O[C@@H](S)C[C@@H]1O: 16.8
C[S@@](=O)C(=O)CC=O: 48.5

C10H18O (±0.2 kcal/mol):

COC/C(=C\C(C)C)C1CC1: 0.0
COC/C(=C/C(C)C)C1CC1: 0.0

C15H20F3N3O3 (±1 kcal/mol):

N[C@@]12CCCC[C@H](C(F)(F)F)[C@@H]1CCO[C@H]2OC(=O)n1cccn1: 0.0
C[C@@H](O/C(=C/N(C)C)c1ccccc1N[C@]1(O)CN1)OC(F)(F)F: 44.0

C8H7F3N2O (±0.2 kcal/mol):

FC(F)(F)O[C@@H]1N[C@H]1c1ccncc1: 0.0
FC(F)(F)O[C@@H]1N[C@@H]1c1ccncc1: 0.4